## Calculated effects of one substituent (isolated molecules, 298.15 K, ±0.5 kcal/mol)

### Bond dissociation enthalpy

| substituent | molecule | product | bond dissociation enthalpy (kcal/mol) |
| --- | --- | --- | --- |
| ethynyl | C#CCSC(=O)Cc1ccc(C)cc1 | C#C[CH]SC(=O)Cc1ccc(C)cc1 + [H] | 84.4 |
| acetyl | CC(=O)CSC(=O)Cc1ccc(C)cc1 | CC(=O)[CH]SC(=O)Cc1ccc(C)cc1 + [H] | 86.9 |
| methoxycarbonyl | COC(=O)CSC(=O)Cc1ccc(C)cc1 | COC(=O)[CH]SC(=O)Cc1ccc(C)cc1 + [H] | 88.7 |
| bromo | Cc1ccc(CC(=O)SCBr)cc1 | Cc1ccc(CC(=O)S[CH]Br)cc1 + [H] | 94.9 |
| H | CSC(=O)Cc1ccc(C)cc1 | [CH2]SC(=O)Cc1ccc(C)cc1 + [H] | 95.6 |
| aminomethyl | Cc1ccc(CC(=O)SCCN)cc1 | Cc1ccc(CC(=O)S[CH]CN)cc1 + [H] | 95.8 |

| substituent | molecule | product | bond dissociation enthalpy (kcal/mol) |
| --- | --- | --- | --- |
| bromo | CCC(O)CBr | [CH2]C + O[CH]CBr | 83.4 |
| acetamido | CCC(O)CNC(C)=O | [CH2]C + CC(=O)NC[CH]O | 83.8 |
| methylsulfonyl | CCC(O)CS(C)(=O)=O | [CH2]C + CS(=O)(=O)C[CH]O | 83.8 |
| aminomethyl | CCC(O)CCN | [CH2]C + NCC[CH]O | 84.4 |
| methylthio | CCC(O)CSC | [CH2]C + CSC[CH]O | 85.0 |
| dimethylamino | CCC(O)CN(C)C | [CH2]C + CN(C)C[CH]O | 85.0 |
| phosphono | CCC(O)CP(=O)(O)O | [CH2]C + O=P(O)(O)C[CH]O | 85.2 |
| methoxycarbonyl | CCC(O)CC(=O)OC | [CH2]C + COC(=O)C[CH]O | 85.4 |
| carbamoyl | CCC(O)CC(N)=O | [CH2]C + NC(=O)C[CH]O | 85.6 |
| acetyl | CCC(O)CC(C)=O | [CH2]C + CC(=O)C[CH]O | 86.0 |
| methylperoxy | CCC(O)COOC | [CH2]C + COOC[CH]O | 86.1 |
| methoxy | CCC(O)COC | [CH2]C + COC[CH]O | 86.4 |

### Deprotonation enthalpy

| substituent | molecule | product | deprotonation enthalpy (kcal/mol) |
| --- | --- | --- | --- |
| cyano | CC(=O)NNC(=O)NC#N | CC(=O)NNC(=O)[N-]C#N | 317.6 |
| trifluoromethyl | CC(=O)NNC(=O)NC(F)(F)F | CC(=O)NNC(=O)[N-]C(F)(F)F | 325.6 |
| trifluoromethoxy | CC(=O)NNC(=O)NOC(F)(F)F | CC(=O)NNC(=O)[N-]OC(F)(F)F | 328.2 |
| trimethylsilyl | CC(=O)NNC(=O)N[Si](C)(C)C | CC(=O)NNC(=O)[N-][Si](C)(C)C | 344.8 |
| amino | CC(=O)NNC(=O)NN | CC(=O)NNC(=O)[N-]N | 347.6 |
| cyclobutyl | CC(=O)NNC(=O)NC1CCC1 | CC(=O)NNC(=O)[N-]C1CCC1 | 347.6 |
| H | CC(=O)NNC(N)=O | CC(=O)NNC([NH-])=O | 348.1 |